Isomers of C15H13N5O4 (calculated, gas phase, 298.15 K, machine-learned potential, ±1.4 kJ/mol)

| isomer | relative enthalpy (kJ/mol) |
| --- | --- |
| N#COc1cccc(N(/C=N\O)C(=O)Nc2cccnc2CO)c1 | 12.2 |
| N#COc1cccc(N(/C=N/O)C(=O)Nc2cccnc2CO)c1 | 0.0 |